## Conformers of O/N=C/[C@@H]1CCCc2ncnnc2[C@@H]1C(F)(F)F, computed (gas phase, atoms numbered as in the SMILES, hydrogens last, from a machine-learned potential, ±0.4 kJ/mol)

{"conformer": "1", "shape": "H19-O1-N2-C3 -180°; N2-C3-C4-C5 -11°; C13-C14-C15-F16 -72°", "delta_e_kj_per_mol": 0.0}
{"conformer": "2", "shape": "H19-O1-N2-C3 180°; N2-C3-C4-C5 -127°; C13-C14-C15-F16 57°", "delta_e_kj_per_mol": 2.2}
{"conformer": "3", "shape": "H19-O1-N2-C3 -179°; N2-C3-C4-C5 -4°; C13-C14-C15-F16 -65°", "delta_e_kj_per_mol": 2.7}
{"conformer": "4", "shape": "H19-O1-N2-C3 177°; N2-C3-C4-C5 -105°; C13-C14-C15-F16 53°", "delta_e_kj_per_mol": 5.0}
{"conformer": "5", "shape": "H19-O1-N2-C3 178°; N2-C3-C4-C5 151°; C13-C14-C15-F16 -50°", "delta_e_kj_per_mol": 6.7}